Electron affinities of radicals, calculated (gas phase, 298.15 K, machine-learned potential, ±0.4 kcal/mol)

radical: anion | electron affinity (kcal/mol)
C=CCCC([O])F: C=CCCC([O-])F | 63.4